# Calculated electron affinities of radicals (isolated molecules, 298.15 K, ±0.4 kcal/mol)

radical: anion, electron affinity (kcal/mol)
[C]#CCC1C=COC1: [C-]#CCC1C=COC1, 70.1
[C]#CC1C=COC1: [C-]#CC1C=COC1, 71.2